**Vibrations (calculated, isolated molecules, harmonic)**

**CC(=O)c1c(O)ccnc1S(C)(=O)=O, C8H9NO4S**

Frequencies (harmonic, cm-1): 37, 74, 87, 142, 171, 199, 232, 237, 260, 264, 303, 323, 356, 396, 442, 480, 493, 522, 543, 576, 604, 650, 664, 762, 783, 805, 863, 886, 937, 977, 981, 996, 1013, 1052, 1066, 1119, 1170, 1230, 1235, 1327, 1353, 1360, 1362, 1382, 1408, 1434, 1448, 1460, 1480, 1490, 1492, 1616, 1637, 1699, 3066, 3069, 3150, 3171, 3173, 3192, 3209, 3223, 3326
Zero-point energy: 445 kJ/mol
Entropy at 298.15 K (vibrations below 60 cm^-1 counted as 60): 469.0 J/(mol K)
Rotational constants (GHz): 0.952, 0.585, 0.399

**Nc1nc(C(=O)O)c[nH]1, C4H5N3O2**

Frequencies (harmonic, cm-1): 96, 154, 168, 219, 316, 378, 415, 516, 551, 622, 671, 681, 707, 756, 766, 784, 815, 989, 1017, 1102, 1140, 1173, 1283, 1316, 1390, 1409, 1514, 1615, 1623, 1673, 1833, 3299, 3552, 3651, 3673, 3694
Zero-point energy: 273 kJ/mol
Entropy at 298.15 K (vibrations below 60 cm^-1 counted as 60): 363.9 J/(mol K)
Rotational constants (GHz): 4.220, 1.114, 0.883